# Geometry and vibrations (computed, gas phase, Å, at the energy minimum)

## P/C=C\CCl, C3H6ClP

Frequencies (harmonic, cm-1): 45, 116, 211, 221, 404, 493, 661, 710, 777, 859, 906, 943, 1007, 1048, 1120, 1179, 1259, 1288, 1388, 1492, 1663, 2407, 2412, 3094, 3148, 3163, 3174
Zero-point energy: 50.3 kcal/mol
Entropy at 298.15 K (vibrations below 60 cm^-1 counted as 60): 345.6 J/(mol K)
Rotational constants (GHz): 7.730, 1.261, 1.168

11
P/C=C\CCl
H -1.072 2.143 0.254
H 2.076 -1.922 -0.252
Cl -1.045 1.815 -2.060
H -0.507 -1.923 0.515
C -0.551 1.430 -0.379
H -1.994 -0.186 -0.108
C -0.933 0.029 -0.051
H 1.873 -1.307 1.691
H 0.519 1.596 -0.315
P 1.721 -0.727 0.411
C -0.088 -0.949 0.294

## P/C=C\Cl, C2H4ClP

Frequencies (harmonic, cm-1): 101, 187, 372, 513, 656, 678, 788, 853, 921, 930, 1107, 1180, 1330, 1620, 2419, 2432, 3171, 3223
Zero-point energy: 32.1 kcal/mol
Entropy at 298.15 K (vibrations below 60 cm^-1 counted as 60): 312.3 J/(mol K)
Rotational constants (GHz): 10.409, 2.459, 2.015

8
P/C=C\Cl
H 1.882 1.036 -0.724
C -0.118 0.561 -0.164
P -1.440 -0.655 0.095
H -0.730 -1.539 0.933
Cl 1.727 -1.329 -0.663
C 1.136 0.286 -0.513
H -0.389 1.609 -0.119
H -2.068 0.032 1.155

## P/C=C/c1ccc(Cl)cc1, C8H8ClP

Frequencies (harmonic, cm-1): 31, 75, 103, 163, 181, 238, 277, 339, 390, 413, 459, 501, 642, 678, 705, 754, 771, 831, 836, 848, 886, 929, 961, 980, 989, 1032, 1100, 1121, 1124, 1198, 1225, 1263, 1310, 1322, 1351, 1434, 1530, 1610, 1643, 1657, 2397, 2421, 3137, 3150, 3182, 3193, 3212, 3215
Zero-point energy: 82.6 kcal/mol
Entropy at 298.15 K (vibrations below 60 cm^-1 counted as 60): 418.4 J/(mol K)
Rotational constants (GHz): 4.801, 0.320, 0.301

18
P/C=C/c1ccc(Cl)cc1
H 0.291 3.070 2.837
C -0.359 -2.492 -1.419
Cl -0.474 -3.937 -2.363
H 0.124 0.822 -1.803
C -0.158 -0.157 0.096
C -0.037 1.035 0.942
C -0.037 -0.120 -1.297
C -0.133 -1.276 -2.055
H -0.302 0.888 1.985
H 0.662 2.413 -0.483
H -0.679 -3.511 0.436
C 0.381 2.248 0.552
H -0.503 -1.440 1.780
C -0.498 -2.560 -0.041
H 1.779 3.918 1.668
C -0.398 -1.392 0.704
P 0.380 3.731 1.593
H -0.039 -1.242 -3.130

## P/C=C/c1ccco1, C6H7OP

Frequencies (harmonic, cm-1): 88, 117, 119, 184, 269, 322, 410, 604, 655, 730, 747, 753, 774, 822, 878, 884, 899, 920, 950, 983, 1032, 1100, 1104, 1187, 1218, 1272, 1298, 1322, 1427, 1523, 1594, 1674, 2395, 2419, 3159, 3169, 3260, 3270, 3293
Zero-point energy: 69.8 kcal/mol
Entropy at 298.15 K (vibrations below 60 cm^-1 counted as 60): 370.8 J/(mol K)
Rotational constants (GHz): 7.447, 0.718, 0.658

15
P/C=C/c1ccco1
P 0.767 -3.490 -0.512
O -0.806 0.888 -0.870
C 0.110 -1.803 -0.558
H -0.410 -4.147 -0.086
H -0.399 3.783 0.593
H -0.583 -1.581 -1.362
H 1.211 -0.987 1.045
H 1.030 1.717 1.701
C -0.378 2.755 0.281
C 0.071 0.568 0.123
H 1.326 -3.425 0.783
C -1.066 2.217 -0.756
C 0.511 -0.801 0.239
C 0.365 1.680 0.856
H -1.750 2.625 -1.477

## P/C=C/c1cccs1, C6H7PS

Frequencies (harmonic, cm-1): 70, 106, 110, 176, 254, 298, 375, 491, 577, 613, 680, 708, 753, 764, 767, 842, 870, 884, 916, 918, 977, 1064, 1099, 1100, 1219, 1235, 1286, 1326, 1388, 1472, 1557, 1651, 2392, 2418, 3133, 3146, 3209, 3225, 3256
Zero-point energy: 67.7 kcal/mol
Entropy at 298.15 K (vibrations below 60 cm^-1 counted as 60): 384.4 J/(mol K)
Rotational constants (GHz): 4.872, 0.637, 0.566

15
P/C=C/c1cccs1
C -0.245 0.876 1.805
H -0.719 0.284 -2.287
C 0.202 -0.195 -0.398
S 1.368 -1.342 0.148
H 0.707 -1.646 -3.377
H 2.225 -2.824 -1.586
H -1.127 1.442 -0.015
C 1.543 -2.008 -1.421
H -1.808 1.375 3.621
C -0.436 0.768 0.481
C -0.023 -0.339 -1.745
H -1.947 2.602 1.958
H 0.452 0.203 2.296
P -0.938 2.182 2.852
C 0.744 -1.379 -2.332

## P/C=C/c1ccncc1, C7H8NP

Frequencies (harmonic, cm-1): 40, 98, 123, 184, 248, 277, 383, 388, 511, 583, 677, 726, 752, 772, 834, 841, 875, 890, 931, 976, 991, 1003, 1008, 1090, 1101, 1108, 1217, 1243, 1263, 1279, 1332, 1368, 1444, 1530, 1597, 1642, 1659, 2401, 2423, 3143, 3151, 3172, 3174, 3193, 3202
Zero-point energy: 81.3 kcal/mol
Entropy at 298.15 K (vibrations below 60 cm^-1 counted as 60): 388.2 J/(mol K)
Rotational constants (GHz): 5.260, 0.570, 0.517

17
P/C=C/c1ccncc1
C -1.519 -0.089 2.363
H 1.880 0.151 -1.386
H -2.438 -0.318 2.887
H -0.295 -0.585 -3.901
C -0.265 0.087 0.318
C -1.456 -0.207 0.981
C -0.194 -0.057 -1.140
H -2.326 -0.532 0.426
H 1.756 0.777 0.668
C 0.807 0.507 1.109
H 1.467 0.916 3.106
H 1.665 -1.266 -3.837
P 0.987 -0.035 -3.686
N -0.495 0.302 3.123
C 0.644 0.593 2.482
H -1.143 -0.234 -1.636
C 0.925 -0.010 -1.876